**Calculated geometry (isolated molecules, Å, at the energy minimum)**

23
C8H13BrO
H -3.0572 0.5130 1.9476
H 3.3191 -1.5474 0.8115
H 2.3475 0.2573 -0.5854
C -1.8694 0.4327 0.1782
H -2.3641 2.0834 1.4558
Br -1.7111 2.7301 -1.3841
H -0.0493 1.5731 0.0204
H 0.4490 0.9794 -2.3396
H 1.8656 -2.5933 0.4812
C 1.6650 -0.5200 -0.2628
H -1.3305 0.8623 2.1857
C 0.5838 -0.8772 -1.2489
O -2.3984 -0.5682 -0.2475
H 1.0269 -1.3741 -2.1145
C -2.1892 1.0116 1.5289
C 2.2639 -1.5955 0.5924
H 1.8201 0.1847 1.8537
H -1.0094 -0.0040 -2.4126
C -0.8062 1.1551 -0.6383
H -0.0985 -1.5944 -0.7895
C -0.2068 0.3310 -1.7568
C 1.3684 -0.5577 1.2131
H 0.3810 -0.8817 1.5116

Structure: CC(=O)[C@H](Br)CCC1CC1